**Bond dissociation enthalpies, computed (gas phase, 298.15 K, some bonds left out, machine-learned potential, ±0.02 eV)**

CC(C)(C)CNCCO:

bond: radicals formed, bond dissociation enthalpy (eV)
- C-C: [CH3] (methyl radical) + C[C](C)CNCCO, 3.797
- C-C: C[C](C)C (tert-butyl radical) + [CH2]NCCO, 3.447
- C-N: [CH2]C(C)(C)C + [NH]CCO, 3.617
- C-N: CC(C)(C)C[NH] + [CH2]CO, 3.641
- C-C: [CH2]NCC(C)(C)C + [CH2]O, 3.513
- C-O: [CH2]CNCC(C)(C)C + [OH] (hydroxyl radical), 4.173
- C-H: [CH2]C(C)(C)CNCCO + [H] (hydrogen atom), 4.409
- C-H: CC(C)(C)[CH]NCCO + [H] (hydrogen atom), 4.033
- N-H: CC(C)(C)C[N]CCO + [H] (hydrogen atom), 4.040
- C-H: CC(C)(C)CN[CH]CO + [H] (hydrogen atom), 4.019
- C-H: CC(C)(C)CNC[CH]O + [H] (hydrogen atom), 4.071
- O-H: CC(C)(C)CNCC[O] + [H] (hydrogen atom), 4.606

CCc1nc(S(C)(=O)=O)c[nH]1:

- C-C: [CH3] (methyl radical) + [CH2]c1nc(S(C)(=O)=O)c[nH]1, 3.420
- C-C: [CH2]C (ethyl radical) + CS(=O)(=O)c1c[nH][c]n1, 4.783
- C-S: CCc1n[c]c[nH]1 + C[S](=O)=O, 3.813
- C-S: CCc1nc([S](=O)=O)c[nH]1 + [CH3] (methyl radical), 3.175
- C-H: [CH2]Cc1nc(S(C)(=O)=O)c[nH]1 + [H] (hydrogen atom), 4.399
- C-H: C[CH]c1nc(S(C)(=O)=O)c[nH]1 + [H] (hydrogen atom), 3.797
- C-H: [CH2]S(=O)(=O)c1c[nH]c(CC)n1 + [H] (hydrogen atom), 4.536
- C-H: CCc1nc(S(C)(=O)=O)[c][nH]1 + [H] (hydrogen atom), 5.310
- N-H: CCC1=NC(S(C)(=O)=O)=C[N]1 + [H] (hydrogen atom), 4.203

CC(=O)Oc1ccc2ccc(C(N)=O)cc2n1:

- C-C: [CH3] (methyl radical) + NC(=O)c1ccc2ccc(O[C]=O)nc2c1, 3.999
- C-O: C[C]=O (acetyl radical) + NC(=O)c1ccc2ccc([O])nc2c1, 3.488
- C-O: CC([O])=O + NC(=O)c1ccc2cc[c]nc2c1, 4.250
- C-C: CC(=O)Oc1ccc2cc[c]cc2n1 + N[C]=O, 4.371
- C-N: CC(=O)Oc1ccc2ccc([C]=O)cc2n1 + [NH2] (amino radical), 4.275
- C-H: [CH2]C(=O)Oc1ccc2ccc(C(N)=O)cc2n1 + [H] (hydrogen atom), 4.272
- C-H: CC(=O)Oc1[c]cc2ccc(C(N)=O)cc2n1 + [H] (hydrogen atom), 4.954
- C-H: CC(=O)Oc1c[c]c2ccc(C(N)=O)cc2n1 + [H] (hydrogen atom), 4.915
- C-H: CC(=O)Oc1ccc2[c]cc(C(N)=O)cc2n1 + [H] (hydrogen atom), 4.906
- C-H: CC(=O)Oc1ccc2c[c]c(C(N)=O)cc2n1 + [H] (hydrogen atom), 4.872
- N-H: CC(=O)Oc1ccc2ccc(C([NH])=O)cc2n1 + [H] (hydrogen atom), 4.810
- C-H: CC(=O)Oc1ccc2ccc(C(N)=O)[c]c2n1 + [H] (hydrogen atom), 4.903

COOC(=O)CBr:

- C-O: [CH3] (methyl radical) + [O]OC(=O)CBr, 3.290
- O-O: C[O] (methoxy radical) + [O]C(=O)CBr, 1.597
- C-O: CO[O] + O=[C]CBr, 3.252
- C-Br: [CH2]C(=O)OOC + [Br] (bromine atom), 2.724
- C-H: COOC(=O)[CH]Br + [H] (hydrogen atom), 4.058